Calculated conformers (gas phase, atoms numbered as in the SMILES, hydrogens last, machine-learned potential, ±0.4 kJ/mol):

**C=C(CO/C=C\C(C)=O)C(=O)O**

conformer: shape | energy above the lowest (kJ/mol)
- 1: C1-C2-C3-O4 -2°; C2-C3-O4-C5 -81°; C3-O4-C5-C6 173°; C5-C6-C7-C8 2°; C1-C2-C10-O11 180° | 0.0
- 2: C1-C2-C3-O4 0°; C2-C3-O4-C5 177°; C3-O4-C5-C6 177°; C5-C6-C7-C8 -1°; C1-C2-C10-O11 179° | 0.9
- 3: C1-C2-C3-O4 -104°; C2-C3-O4-C5 -103°; C3-O4-C5-C6 179°; C5-C6-C7-C8 0°; C1-C2-C10-O11 -172° | 3.2
- 4: C1-C2-C3-O4 -109°; C2-C3-O4-C5 -158°; C3-O4-C5-C6 -175°; C5-C6-C7-C8 -2°; C1-C2-C10-O11 -169° | 5.7

**COc1ccc(COC(=O)OCS(C)(=O)=O)cc1**

- 1: C1-O2-C3-C4 178°; C5-C6-C7-O8 -99°; C6-C7-O8-C9 -90°; C7-O8-C9-O10 -8°; O8-C9-O11-C12 -170° | 0.0
- 2: C1-O2-C3-C4 0°; C5-C6-C7-O8 -81°; C6-C7-O8-C9 -82°; C7-O8-C9-O10 -3°; O8-C9-O11-C12 -177° | 1.5
- 3: C1-O2-C3-C4 0°; C5-C6-C7-O8 107°; C6-C7-O8-C9 -80°; C7-O8-C9-O10 -3°; O8-C9-O11-C12 178° | 2.3
- 4: C1-O2-C3-C4 180°; C5-C6-C7-O8 101°; C6-C7-O8-C9 -80°; C7-O8-C9-O10 -3°; O8-C9-O11-C12 180° | 2.4
- 5: C1-O2-C3-C4 -179°; C5-C6-C7-O8 -78°; C6-C7-O8-C9 -82°; C7-O8-C9-O10 -5°; O8-C9-O11-C12 180° | 4.6

**COc1cnccc1C(N)=O**

- 1: C1-O2-C3-C4 0°; C7-C8-C9-N10 -179°; C8-C9-N10-H18 -178° | 0.0
- 2: C1-O2-C3-C4 82°; C7-C8-C9-N10 169°; C8-C9-N10-H18 -175° | 8.6
- 3: C1-O2-C3-C4 3°; C7-C8-C9-N10 54°; C8-C9-N10-H18 175° | 20.4

19
COc1cnccc1C(N)=O conformer 1, 0.0 kJ/mol
C 2.5453 0.0807 -0.8279
O 1.1577 0.3836 -0.8400
C 0.3787 -0.1830 0.1246
C 0.8969 -1.0389 1.0988
N 0.1599 -1.6042 2.0551
C -1.1438 -1.3295 2.0706
C -1.7484 -0.4928 1.1448
C -0.9938 0.1043 0.1427
C -1.7501 1.0014 -0.8064
N -1.0516 1.5769 -1.8086
O -2.9458 1.1801 -0.6564
H 2.9737 0.6285 -1.6600
H 2.7123 -0.9869 -0.9680
H 3.0073 0.4082 0.1030
H 1.9490 -1.2819 1.1143
H -1.7238 -1.7972 2.8540
H -2.8071 -0.2823 1.1762
H -1.5542 2.1915 -2.4216
H -0.0620 1.4416 -1.8951

19
COc1cnccc1C(N)=O conformer 2, 8.6 kJ/mol
C -0.7823 2.0420 -1.0808
O -1.3189 0.8470 -0.5079
C -0.4801 0.2917 0.4336
C -0.5020 0.8117 1.7265
N 0.2492 0.3516 2.7218
C 1.0675 -0.6693 2.4406
C 1.1540 -1.2556 1.1890
C 0.3642 -0.7791 0.1440
C 0.4993 -1.4801 -1.1835
N -0.4225 -1.1769 -2.1246
O 1.3970 -2.2808 -1.3693
H -1.5356 2.4256 -1.7614
H -0.5773 2.7789 -0.3048
H 0.1361 1.8208 -1.6265
H -1.1740 1.6320 1.9475
H 1.6739 -1.0321 3.2589
H 1.8225 -2.0808 0.9946
H -0.3882 -1.6904 -2.9859
H -1.1830 -0.5562 -1.9118

19
COc1cnccc1C(N)=O conformer 3, 20.4 kJ/mol
C -2.7218 -0.9055 0.2574
O -1.3975 -0.6397 0.6860
C -0.5223 -0.2176 -0.2494
C -0.8481 0.0285 -1.5839
N 0.0306 0.4760 -2.4866
C 1.2772 0.7027 -2.0828
C 1.6969 0.4938 -0.7729
C 0.7939 0.0165 0.1648
C 1.2318 -0.2900 1.5672
N 1.8543 0.7491 2.1945
O 1.0997 -1.3841 2.0703
H -3.2512 -1.2528 1.1373
H -3.2003 -0.0037 -0.1270
H -2.7363 -1.6818 -0.5082
H -1.8514 -0.1381 -1.9474
H 1.9689 1.0629 -2.8320
H 2.7240 0.6793 -0.4910
H 2.0930 0.6223 3.1620
H 1.7586 1.6823 1.8417

**C#CC/C=C/C=N/CCO**

- 1: C2-C3-C4-C5 -1°; C4-C5-C6-N7 -180°; C6-N7-C8-C9 -131°; N7-C8-C9-O10 -58°; C8-C9-O10-H21 46°; hydrogen bond O10-H···N7 2.30 Å | 0.0
- 2: C2-C3-C4-C5 -125°; C4-C5-C6-N7 180°; C6-N7-C8-C9 132°; N7-C8-C9-O10 59°; C8-C9-O10-H21 -46° | 2.3
- 3: C2-C3-C4-C5 1°; C4-C5-C6-N7 -179°; C6-N7-C8-C9 -108°; N7-C8-C9-O10 71°; C8-C9-O10-H21 -162° | 8.3
- 4: C2-C3-C4-C5 0°; C4-C5-C6-N7 -11°; C6-N7-C8-C9 129°; N7-C8-C9-O10 58°; C8-C9-O10-H21 -45°; hydrogen bond O10-H···N7 2.29 Å | 9.8
- 5: C2-C3-C4-C5 128°; C4-C5-C6-N7 -178°; C6-N7-C8-C9 -106°; N7-C8-C9-O10 71°; C8-C9-O10-H21 -167° | 10.2

**CC(=O)N[C@H]1CN1[N+](=O)[O-]**

- 1: C1-C2-N4-C5 176°; C2-N4-C5-C6 62°; C6-N7-N8-O9 136° | 0.0
- 2: C1-C2-N4-C5 178°; C2-N4-C5-C6 53°; C6-N7-N8-O9 -129° | 0.2
- 3: C1-C2-N4-C5 177°; C2-N4-C5-C6 92°; C6-N7-N8-O9 -132° | 1.2
- 4: C1-C2-N4-C5 175°; C2-N4-C5-C6 88°; C6-N7-N8-O9 52° | 1.6
- 5: C1-C2-N4-C5 176°; C2-N4-C5-C6 -173°; C6-N7-N8-O9 149° | 2.8

17
CC(=O)N[C@H]1CN1[N+](=O)[O-] conformer 1, 0.0 kJ/mol
C 1.3175 0.1108 2.2890
C 0.0597 0.1931 1.4646
O -0.9044 0.8569 1.7829
N 0.0806 -0.5584 0.3143
C -1.0505 -0.6582 -0.5284
C -1.5402 0.5988 -1.1435
N -0.8512 -0.3906 -1.9671
N 0.4893 -0.0629 -2.3057
O 1.2882 -0.9765 -2.2090
O 0.7057 1.0538 -2.7207
H 1.2043 -0.6852 3.0240
H 1.4456 1.0489 2.8185
H 2.1964 -0.0969 1.6824
H 0.8618 -1.1648 0.1270
H -1.7285 -1.4814 -0.3514
H -0.9894 1.4936 -0.8972
H -2.5850 0.7188 -1.3800

17
CC(=O)N[C@H]1CN1[N+](=O)[O-] conformer 2, 0.2 kJ/mol
C 1.8060 -1.0459 2.1646
C 1.3024 -0.8110 0.7641
O 1.6940 -1.4471 -0.1929
N 0.3794 0.1959 0.6454
C -0.1720 0.5751 -0.5998
C -0.7898 -0.4335 -1.4903
N -1.6300 0.4561 -0.6864
N -2.2338 1.5227 -1.4203
O -2.0844 2.6357 -0.9590
O -2.8966 1.2091 -2.3852
H 1.1187 -0.6854 2.9268
H 2.7592 -0.5322 2.2804
H 1.9776 -2.1095 2.2956
H 0.1059 0.7178 1.4588
H 0.2392 1.4599 -1.0681
H -0.7561 -0.2427 -2.5525
H -0.8198 -1.4651 -1.1812

17
CC(=O)N[C@H]1CN1[N+](=O)[O-] conformer 3, 1.2 kJ/mol
C 0.6549 2.5364 1.5500
C 0.8475 1.4633 0.5117
O 1.8390 1.3855 -0.1873
N -0.1570 0.5433 0.4109
C -0.0890 -0.4591 -0.5912
C 0.5291 -1.7845 -0.3314
N -0.9267 -1.6117 -0.3126
N -1.6077 -2.1139 -1.4648
O -2.4138 -1.3614 -1.9690
O -1.3692 -3.2597 -1.7789
H 0.8980 3.4964 1.1036
H 1.3548 2.3585 2.3639
H -0.3553 2.5641 1.9514
H -1.0265 0.6625 0.8990
H -0.0701 -0.1069 -1.6141
H 0.9410 -2.3129 -1.1782
H 0.9510 -2.0001 0.6373

17
CC(=O)N[C@H]1CN1[N+](=O)[O-] conformer 4, 1.6 kJ/mol
C 2.8297 0.3069 -1.0657
C 1.6865 0.5254 -0.1097
O 1.7326 1.2807 0.8414
N 0.5546 -0.1907 -0.3852
C -0.5483 -0.1344 0.5048
C -1.5951 0.9106 0.3767
N -1.8188 -0.4474 -0.1273
N -2.6729 -1.2567 0.6843
O -3.7451 -0.7803 0.9870
O -2.2653 -2.3727 0.9269
H 3.6346 0.9845 -0.8052
H 2.5141 0.4885 -2.0919
H 3.1865 -0.7200 -0.9972
H 0.5453 -0.8927 -1.1035
H -0.3894 -0.5425 1.4946
H -2.1311 1.1883 1.2720
H -1.5180 1.6525 -0.4020

**O/N=C(/CCCl)c1ccco1**

- 1: H12-O1-N2-C3 -179°; N2-C3-C4-C5 104°; C3-C4-C5-Cl6 178°; N2-C3-C7-C8 0° | 0.0
- 2: H12-O1-N2-C3 179°; N2-C3-C4-C5 0°; C3-C4-C5-Cl6 179°; N2-C3-C7-C8 -1° | 0.7
- 3: H12-O1-N2-C3 -180°; N2-C3-C4-C5 -113°; C3-C4-C5-Cl6 63°; N2-C3-C7-C8 6° | 2.1
- 4: H12-O1-N2-C3 178°; N2-C3-C4-C5 -79°; C3-C4-C5-Cl6 -63°; N2-C3-C7-C8 7° | 5.7
- 5: H12-O1-N2-C3 179°; N2-C3-C4-C5 -102°; C3-C4-C5-Cl6 -177°; N2-C3-C7-C8 -173° | 15.8

19
O/N=C(/CCCl)c1ccco1 conformer 1, 0.0 kJ/mol
O -0.6983 -1.8560 1.9698
N -1.5033 -0.9353 1.2937
C -0.8798 -0.3493 0.3329
C -1.6868 0.6777 -0.4144
C -1.2824 2.0837 -0.0043
Cl -2.2116 3.2939 -0.9316
C 0.5001 -0.5783 -0.0553
C 1.5247 -1.3728 0.3792
C 2.6350 -1.1021 -0.4728
C 2.2131 -0.1668 -1.3595
O 0.9223 0.1668 -1.1275
H -1.3059 -2.2073 2.6246
H -1.5440 0.5599 -1.4872
H -2.7365 0.5172 -0.1813
H -1.4929 2.2585 1.0465
H -0.2329 2.2737 -0.2043
H 1.4784 -2.0584 1.2018
H 3.6133 -1.5457 -0.4313
H 2.6874 0.3407 -2.1789

19
O/N=C(/CCCl)c1ccco1 conformer 2, 0.7 kJ/mol
O 0.5929 1.9025 1.5958
N 1.2958 1.1220 0.6732
C 0.5458 0.2633 0.0810
C 1.2205 -0.6251 -0.9309
C 2.6991 -0.3349 -1.0712
Cl 3.4163 -1.4524 -2.2694
C -0.8762 0.0728 0.3039
C -1.8277 0.6337 1.1098
C -3.0481 -0.0457 0.8249
C -2.7557 -0.9651 -0.1283
O -1.4455 -0.9125 -0.4606
H 1.2846 2.4688 1.9444
H 1.0742 -1.6669 -0.6434
H 0.7274 -0.5063 -1.8964
H 2.8827 0.6731 -1.4255
H 3.2319 -0.4831 -0.1390
H -1.6646 1.4274 1.8115
H -4.0111 0.1268 1.2702
H -3.3422 -1.6983 -0.6502

19
O/N=C(/CCCl)c1ccco1 conformer 3, 2.1 kJ/mol
O -0.8017 -0.2472 2.6578
N -1.5920 -0.0858 1.5171
C -0.8938 0.1528 0.4641
C -1.6906 0.3299 -0.7968
C -1.4791 -0.7748 -1.8188
Cl -2.0126 -2.3596 -1.1928
C 0.5527 0.2647 0.4076
C 1.5854 0.0789 1.2831
C 2.7824 0.3712 0.5653
C 2.3984 0.7155 -0.6883
O 1.0508 0.6581 -0.8103
H -1.4631 -0.4154 3.3325
H -2.7409 0.3777 -0.5181
H -1.4139 1.2726 -1.2733
H -2.0649 -0.5799 -2.7120
H -0.4340 -0.8800 -2.0888
H 1.4895 -0.2277 2.3056
H 3.7915 0.3328 0.9344
H 2.9358 1.0163 -1.5684

19
O/N=C(/CCCl)c1ccco1 conformer 4, 5.7 kJ/mol
O 1.9549 1.6614 -0.8034
N 1.6539 0.3568 -1.2029
C 0.7583 -0.1961 -0.4638
C 0.3753 -1.5883 -0.8984
C -0.5890 -1.5842 -2.0709
Cl -2.1495 -0.8179 -1.6560
C 0.1060 0.4059 0.6829
C 0.0896 1.6504 1.2506
C -0.7925 1.5726 2.3666
C -1.2422 0.2934 2.4036
O -0.7105 -0.4321 1.3950
H 2.6448 1.9051 -1.4241
H 1.2795 -2.1011 -1.2264
H -0.0526 -2.1398 -0.0659
H -0.1775 -1.0202 -2.9022
H -0.8159 -2.5969 -2.3901
H 0.6351 2.5041 0.9009
H -1.0547 2.3609 3.0487
H -1.9129 -0.2340 3.0560